**Computed torsional energies (gas phase, the rest relaxed at each angle, atoms numbered as in the SMILES, hydrogens last, machine-learned potential, ±0.1 kcal/mol)**

CC(=O)Cc1ccc(C#N)cc1

C1-C2-C4-C5 angle (degrees): torsional energy (kcal/mol)
0: 1.2
60: 0.2
120: 0.7
180: 0.6
240: 0.7
300: 0.2

O=[N+]([O-])CC(F)(F)F

O1-N2-C4-C5 angle (degrees): torsional energy (kcal/mol)
0: 0.4
60: 0.2
120: 0.2
180: 0.4
240: 0.2
300: 0.2

CC(=O)Nc1cccc2ccccc12

C1-C2-N4-C5 angle (degrees): torsional energy (kcal/mol)
0: 1.0
60: 4.2
120: 6.2
180: 0.0
240: 6.2
300: 4.2

O=C1OCC[C@@H]1CF

C5-C6-C7-F8 angle (degrees): torsional energy (kcal/mol)
0: 4.0
60: 0.5
120: 4.8
180: 3.0
240: 6.0
300: 0.1